Computed heats of reaction (isolated molecules, 298.15 K, ±2 to 5 kJ/mol):

| reaction | ΔH (kJ/mol) | ΔG (kJ/mol) |
| --- | --- | --- |
| C=CCc1nnon1 + Cl (hydrogen chloride) → CC(Cl)Cc1nnon1 | -75 | -28 |
| C=CCc1nnon1 + Br (hydrogen bromide) → CC(Br)Cc1nnon1 | -82 | -35 |
| C=CCc1nnon1 + O (water) → OCCCc1nnon1 | -43 | 4 |
| C=CCc1nnon1 + C (methane) → C=CC (propene) + Cc1nnon1 | 3 | -5 |
| C=CCc1nsc2cc(C)c(C(Cc3nnns3)C(C)=O)cc12 + BrBr (bromine) → CC(=O)C(Cc1nnns1)c1cc2c(CC(Br)CBr)nsc2cc1C | -128 | -73 |
| C=CCc1nsc2cc(C)c(C(Cc3nnns3)C(C)=O)cc12 + Cl (hydrogen chloride) → CC(=O)C(Cc1nnns1)c1cc2c(CC(C)Cl)nsc2cc1C | -73 | -27 |
| C=CCc1nsc2cc(C)c(C(Cc3nnns3)C(C)=O)cc12 + C (methane) → C=CCc1nsc2cc(C)c(C)cc12 + CC(=O)CCc1nnns1 | 19 | 3 |
| C=CCc1nsc2cc(C)c(C(Cc3nnns3)C(C)=O)cc12 + C (methane) → C=CCc1nsc2cc(C)c(CCc3nnns3)cc12 + CC(C)=O (acetone) | 17 | 7 |
| C=CCc1onnc1F + Br (hydrogen bromide) → CC(Br)Cc1onnc1F | -82 | -36 |
| C=CCc1onnc1F + C (methane) → C=CC (propene) + Cc1onnc1F | 4 | -6 |
| C=CCc1onnc1F + Cl (hydrogen chloride) → Fc1nnoc1CCCCl | -67 | -21 |
| C=CCc1onnc1F + BrBr (bromine) → Fc1nnoc1CC(Br)CBr | -122 | -73 |
| C=CCc1sncc1C + Br (hydrogen bromide) → Cc1cnsc1CC(C)Br | -82 | -35 |
| C=CCc1sncc1C + C (methane) → C=C (ethylene) + CCc1sncc1C | 21 | 17 |
| C=CCc1sncc1C + Cl (hydrogen chloride) → Cc1cnsc1CC(C)Cl | -74 | -28 |
| C=CCc1sncc1C + ClCl (chlorine) → C=CCc1snc(Cl)c1C + Cl (hydrogen chloride) | -127 | -124 |
| C=CN(C)CC1COC2NC2SC1 + Br (hydrogen bromide) → CN(CCBr)CC1COC2NC2SC1 | -44 | 1 |
| C=CN(C)CC1COC2NC2SC1 + C=CC=C (1,3-butadiene) → CN(CC1COC2NC2SC1)C1CC=CCC1 | -139 | -75 |
| C=CN(C)CC1COC2NC2SC1 + Cl (hydrogen chloride) → CN(CCCl)CC1COC2NC2SC1 | -30 | 13 |
| C=CN(C)CC1COC2NC2SC1 + C (methane) → C=CN(C)C + CC1COC2NC2SC1 | 17 | 6 |
| C=CN(N)c1cnoc1 + ClCl (chlorine) → C=CN(N)c1conc1Cl + Cl (hydrogen chloride) | -107 | -102 |
| C=CN(N)c1cnoc1 + Br (hydrogen bromide) → CC(Br)N(N)c1cnoc1 | -78 | -30 |
| C=CN(N)c1cnoc1 + O (water) → NN(CCO)c1cnoc1 | -23 | 27 |
| C=CN(N)c1cnoc1 + Cl (hydrogen chloride) → NN(CCCl)c1cnoc1 | -40 | 5 |
| C=CN(N)c1nnon1 + [H][H] (hydrogen) → CCN(N)c1nnon1 | -118 | -82 |
| C=CN(N)c1nnon1 + Br (hydrogen bromide) → CC(Br)N(N)c1nnon1 | -78 | -32 |
| C=CN(N)c1nnon1 + BrBr (bromine) → NN(c1nnon1)C(Br)CBr | -113 | -65 |
| C=CN(N)c1nnon1 + Cl (hydrogen chloride) → NN(CCCl)c1nnon1 | -51 | -4 |
| C=CN(O)c1cc2nncnc2cc1C(=O)Nc1ccnnn1 + Cl (hydrogen chloride) → O=C(Nc1ccnnn1)c1cc2ncnnc2cc1N(O)CCCl | -59 | -15 |
| C=CN(O)c1cc2nncnc2cc1C(=O)Nc1ccnnn1 + [H][H] (hydrogen) → CCN(O)c1cc2nncnc2cc1C(=O)Nc1ccnnn1 | -126 | -92 |
| C=CN(O)c1cc2nncnc2cc1C(=O)Nc1ccnnn1 + Cl (hydrogen chloride) → CC(Cl)N(O)c1cc2nncnc2cc1C(=O)Nc1ccnnn1 | -67 | -23 |
| C=CN(O)c1cc2nncnc2cc1C(=O)Nc1ccnnn1 + ClCl (chlorine) → C=CN(O)c1cc2nncnc2cc1C(=O)Nc1nnncc1Cl + Cl (hydrogen chloride) | -91 | -91 |
| C=CN(O)c1nnns1 + BrBr (bromine) → ON(c1nnns1)C(Br)CBr | -107 | -57 |
| C=CN(O)c1nnns1 + O (water) → OCCN(O)c1nnns1 | -41 | 8 |
| C=CN(O)c1nnns1 + Br (hydrogen bromide) → ON(CCBr)c1nnns1 | -64 | -18 |
| C=CN(O)c1nnns1 + [H][H] (hydrogen) → CCN(O)c1nnns1 | -127 | -90 |
| C=CN(OC=CF)C1CCC1S + Cl (hydrogen chloride) → C=CN(OCC(F)Cl)C1CCC1S | -71 | -25 |
| C=CN(OC=CF)C1CCC1S + Br (hydrogen bromide) → CC(Br)N(OC=CF)C1CCC1S | -80 | -35 |
| C=CN(OC=CF)C1CCC1S + C=CC=C (1,3-butadiene) → C=CN(OC1CC=CCC1F)C1CCC1S | -204 | -140 |
| C=CN(OC=CF)C1CCC1S + ClCl (chlorine) → C=CN(OC=CF)C1CCC1(S)Cl + Cl (hydrogen chloride) | -121 | -117 |